Calculated reaction thermochemistry (isolated molecules, 298.15 K, ±3 kJ/mol):

| reaction | heat of reaction (kJ/mol) | Gibbs energy of reaction (kJ/mol) | log10 K |
| --- | --- | --- | --- |
| CS(=O)(=O)c1cncs1 + ClCl → CS(=O)(=O)c1scnc1Cl + Cl | -109.6 | -106.5 | 18.7 |
| Cc1cncs1 + O[N+](=O)[O-] → Cc1cnc([N+](=O)[O-])s1 + O | -101.6 | -96.9 | 17.0 |